# Conformers (calculated, gas phase, atoms numbered as in the SMILES, hydrogens last, from a machine-learned potential, ±0.1 kcal/mol)

## CCC[Si](C)(C)[C@@H]1CCCC[C@@H]1/N=N/c1cccc(F)c1B(O)O

conformer	shape	energy above the lowest (kcal/mol)
1	C1-C2-C3-Si4 174°; C2-C3-Si4-C5 46°; C3-Si4-C7-C8 -154°; C11-C12-N13-N14 144°; N13-N14-C15-C16 27°; Si4 on C7 axial; N13 on C12 equatorial; hydrogen bond O23-H···N14 1.86 Å	0.00
2	C1-C2-C3-Si4 -180°; C2-C3-Si4-C5 -63°; C3-Si4-C7-C8 -96°; C11-C12-N13-N14 166°; N13-N14-C15-C16 25°; Si4 on C7 axial; N13 on C12 equatorial; hydrogen bond O24-H···N14 1.86 Å	2.10
3	C1-C2-C3-Si4 -175°; C2-C3-Si4-C5 -49°; C3-Si4-C7-C8 62°; C11-C12-N13-N14 121°; N13-N14-C15-C16 -165°	6.07
4	C1-C2-C3-Si4 66°; C2-C3-Si4-C5 150°; C3-Si4-C7-C8 -72°; C11-C12-N13-N14 62°; N13-N14-C15-C16 148°; Si4 on C7 axial; N13 on C12 equatorial	6.71
5	C1-C2-C3-Si4 175°; C2-C3-Si4-C5 -177°; C3-Si4-C7-C8 -74°; C11-C12-N13-N14 151°; N13-N14-C15-C16 -158°	10.49

## CCC[Si](C)(C)[C@@H]1CCCC[C@H]1/N=N/c1cccc(F)c1B(O)O

conformer	shape	energy above the lowest (kcal/mol)
1	C1-C2-C3-Si4 60°; C2-C3-Si4-C5 162°; C3-Si4-C7-C8 -171°; C11-C12-N13-N14 -119°; N13-N14-C15-C16 -21°; Si4 on C7 equatorial; N13 on C12 equatorial; hydrogen bond O24-H···N14 1.86 Å	0.00
2	C1-C2-C3-Si4 -179°; C2-C3-Si4-C5 -58°; C3-Si4-C7-C8 77°; C11-C12-N13-N14 59°; N13-N14-C15-C16 24°; Si4 on C7 equatorial; N13 on C12 equatorial; hydrogen bond O23-H···N14 1.85 Å	0.57
3	C1-C2-C3-Si4 175°; C2-C3-Si4-C5 -79°; C3-Si4-C7-C8 -168°; C11-C12-N13-N14 -118°; N13-N14-C15-C16 172°; Si4 on C7 equatorial; N13 on C12 equatorial	3.81
4	C1-C2-C3-Si4 179°; C2-C3-Si4-C5 49°; C3-Si4-C7-C8 -178°; C11-C12-N13-N14 -109°; N13-N14-C15-C16 -171°; Si4 on C7 axial; N13 on C12 axial	4.72
5	C1-C2-C3-Si4 -180°; C2-C3-Si4-C5 60°; C3-Si4-C7-C8 173°; C11-C12-N13-N14 104°; N13-N14-C15-C16 -18°; hydrogen bond O23-H···N14 1.84 Å	6.84

## CCC[Si](C)(C)[C@@H]1CCc2nc(C(C)=O)cc(CCO)c21

conformer	shape	energy above the lowest (kcal/mol)
1	C1-C2-C3-Si4 -173°; C2-C3-Si4-C5 -48°; C3-Si4-C7-C8 -178°; N11-C12-C13-C14 0°; C16-C17-C18-C19 80°	0.00
2	C1-C2-C3-Si4 -64°; C2-C3-Si4-C5 -36°; C3-Si4-C7-C8 -63°; N11-C12-C13-C14 0°; C16-C17-C18-C19 79°	1.00
3	C1-C2-C3-Si4 -62°; C2-C3-Si4-C5 -157°; C3-Si4-C7-C8 -65°; N11-C12-C13-C14 0°; C16-C17-C18-C19 83°	1.02
4	C1-C2-C3-Si4 87°; C2-C3-Si4-C5 66°; C3-Si4-C7-C8 -65°; N11-C12-C13-C14 -1°; C16-C17-C18-C19 78°	1.17
5	C1-C2-C3-Si4 177°; C2-C3-Si4-C5 56°; C3-Si4-C7-C8 -147°; N11-C12-C13-C14 -1°; C16-C17-C18-C19 -55°	1.56